## Effects of one substituent (calculated, gas phase, 298.15 K, ±0.6 kcal/mol)

### Bond dissociation enthalpy

substituent	molecule	product	bond dissociation enthalpy (kcal/mol)
dimethylamino	CN(C)CC(=O)OC(=O)COC(F)(F)F	[CH2]N(C)C + O=[C]OC(=O)COC(F)(F)F	84.0
carbamoyl	NC(=O)CC(=O)OC(=O)COC(F)(F)F	[CH2]C(N)=O + O=[C]OC(=O)COC(F)(F)F	88.1
dihydroxyboryl	O=C(COC(F)(F)F)OC(=O)CB(O)O	O=[C]OC(=O)COC(F)(F)F + [CH2]B(O)O	90.7
difluoromethyl	O=C(COC(F)(F)F)OC(=O)CC(F)F	O=[C]OC(=O)COC(F)(F)F + [CH2]C(F)F	91.6
cyclobutyl	O=C(COC(F)(F)F)OC(=O)CC1CCC1	O=[C]OC(=O)COC(F)(F)F + [CH2]C1CCC1	92.4
H	CC(=O)OC(=O)COC(F)(F)F	[CH3] + O=[C]OC(=O)COC(F)(F)F	93.3
methoxymethyl	COCCC(=O)OC(=O)COC(F)(F)F	[CH2]COC + O=[C]OC(=O)COC(F)(F)F	93.6

### Proton affinity

substituent	molecule	product	proton affinity (kcal/mol)
trifluoromethyl	Fc1coc(C(F)(F)F)n1	Fc1coc(C(F)(F)F)[nH+]1	189.3
methylsulfonyl	CS(=O)(=O)c1nc(F)co1	CS(=O)(=O)c1[nH+]c(F)co1	195.6
carbamoyl	NC(=O)c1nc(F)co1	NC(=O)c1[nH+]c(F)co1	200.2
methoxycarbonyl	COC(=O)c1nc(F)co1	COC(=O)c1[nH+]c(F)co1	201.6
mercapto	Fc1coc(S)n1	Fc1coc(S)[nH+]1	202.6
ethyl	CCc1nc(F)co1	CCc1[nH+]c(F)co1	207.7
cyclopropyl	Fc1coc(C2CC2)n1	Fc1coc(C2CC2)[nH+]1	210.3
acetamido	CC(=O)Nc1nc(F)co1	CC(=O)Nc1[nH+]c(F)co1	214.2